# Calculated electron affinities of radicals (isolated molecules, 298.15 K, machine-learned potential, ±0.6 kcal/mol)

radical: anion, electron affinity (kcal/mol)
FC(F)(F)C1=C[N]c2cc(S)ccc21: FC(F)(F)c1c[n-]c2cc(S)ccc12, 74.4
FC(F)(F)c1c[nH]c2cc([S])ccc12: FC(F)(F)c1c[nH]c2cc([S-])ccc12, 57.4